Reaction enthalpies from bond strengths (calculated, gas phase, 298.15 K, bond dissociation enthalpies in kJ/mol, ±2 kJ/mol):

OB(O)C=C=CC1CC1 + methane (C) → CB(O)O + C=C=CC1CC1
Broken: B-C in OB(O)C=C=CC1CC1 402, C-H in methane (C) 438
Formed: B-C in CB(O)O 441, C-H in C=C=CC1CC1 368
ΔH = 840 - 809 = 31 kJ/mol